**Calculated acidities (isolated molecules, 298.15 K, machine-learned potential, ±2 kJ/mol)**

**CP(C)CC#CC(N)=O**

| ion formed | atom | deprotonation enthalpy (kJ/mol) |
| --- | --- | --- |
| CP(C)CC#CC([NH-])=O | N | 1477.1 |

**CS(=O)(=O)C#CCCl**

| ion formed | atom | deprotonation enthalpy (kJ/mol) |
| --- | --- | --- |
| [CH2-]S(=O)(=O)C#CCCl | C | 1482.9 |